## Calculated bond strengths (isolated molecules, 298.15 K, some bonds left out, from a machine-learned potential, ±0.03 eV)

### NC(C(=O)NCc1ccccc1)c1ccccc1

bond: radicals formed, bond dissociation enthalpy (eV)
- C-C: N[CH]c1ccccc1 + O=[C]NCc1ccccc1, 3.073
- C-N: [NH2] (amino radical) + O=C([CH]c1ccccc1)NCc1ccccc1, 3.279
- C-H: N[C](C(=O)NCc1ccccc1)c1ccccc1 + [H] (hydrogen atom), 3.321
- C-H: NC(C(=O)N[CH]c1ccccc1)c1ccccc1 + [H] (hydrogen atom), 3.547
- C-N: [NH]C(=O)C(N)c1ccccc1 + [CH2]c1ccccc1 (benzyl radical), 3.707
- C-C: N[CH]C(=O)NCc1ccccc1 + [c]1ccccc1 (phenyl radical), 3.909
- C-C: [CH2]NC(=O)C(N)c1ccccc1 + [c]1ccccc1 (phenyl radical), 4.159
- C-N: NC([C]=O)c1ccccc1 + [NH]Cc1ccccc1, 4.335
- N-H: [NH]C(C(=O)NCc1ccccc1)c1ccccc1 + [H] (hydrogen atom), 4.375
- N-H: NC(C(=O)[N]Cc1ccccc1)c1ccccc1 + [H] (hydrogen atom), 4.677
- C-H: NC(C(=O)NCc1ccccc1)c1c[c]ccc1 + [H] (hydrogen atom), 4.847
- C-H: NC(C(=O)NCc1ccccc1)c1cc[c]cc1 + [H] (hydrogen atom), 4.865
- C-H: NC(C(=O)NCc1ccccc1)c1[c]cccc1 + [H] (hydrogen atom), 4.866
- C-H: NC(C(=O)NCc1[c]cccc1)c1ccccc1 + [H] (hydrogen atom), 4.873
- C-H: NC(C(=O)NCc1c[c]ccc1)c1ccccc1 + [H] (hydrogen atom), 4.876
- C-H: NC(C(=O)NCc1cc[c]cc1)c1ccccc1 + [H] (hydrogen atom), 4.887

### NC(C(=O)NCc1ccco1)c1ccncc1

- C-C: N[CH]c1ccncc1 + O=[C]NCc1ccco1, 3.012
- C-H: N[C](C(=O)NCc1ccco1)c1ccncc1 + [H] (hydrogen atom), 3.317
- C-N: [NH2] (amino radical) + O=C([CH]c1ccncc1)NCc1ccco1, 3.357
- C-H: NC(C(=O)N[CH]c1ccco1)c1ccncc1 + [H] (hydrogen atom), 3.442
- C-N: [NH]C(=O)C(N)c1ccncc1 + [CH2]c1ccco1, 3.606
- C-C: N[CH]C(=O)NCc1ccco1 + [c]1ccncc1, 3.704
- C-N: NC([C]=O)c1ccncc1 + [NH]Cc1ccco1, 4.371
- N-H: [NH]C(C(=O)NCc1ccco1)c1ccncc1 + [H] (hydrogen atom), 4.382
- C-C: [CH2]NC(=O)C(N)c1ccncc1 + [c]1ccco1, 4.535
- C-H: NC(C(=O)NCc1ccco1)c1c[c]ncc1 + [H] (hydrogen atom), 4.648
- N-H: NC(C(=O)[N]Cc1ccco1)c1ccncc1 + [H] (hydrogen atom), 4.674
- C-H: NC(C(=O)NCc1ccco1)c1[c]cncc1 + [H] (hydrogen atom), 4.890
- C-H: NC(C(=O)NCc1cc[c]o1)c1ccncc1 + [H] (hydrogen atom), 5.177
- C-H: NC(C(=O)NCc1c[c]co1)c1ccncc1 + [H] (hydrogen atom), 5.197
- C-H: NC(C(=O)NCc1[c]cco1)c1ccncc1 + [H] (hydrogen atom), 5.227

### NC(C(=O)NCc1cccs1)C(F)(F)F

- C-C: N[CH]C(F)(F)F + O=[C]NCc1cccs1, 3.421
- C-H: NC(C(=O)N[CH]c1cccs1)C(F)(F)F + [H] (hydrogen atom), 3.497
- C-H: N[C](C(=O)NCc1cccs1)C(F)(F)F + [H] (hydrogen atom), 3.610
- C-N: [NH]C(=O)C(N)C(F)(F)F + [CH2]c1cccs1, 3.610
- C-C: N[CH]C(=O)NCc1cccs1 + F[C](F)F, 3.650
- C-N: [NH2] (amino radical) + O=C([CH]C(F)(F)F)NCc1cccs1, 3.797
- C-N: NC([C]=O)C(F)(F)F + [NH]Cc1cccs1, 4.349
- C-C: [CH2]NC(=O)C(N)C(F)(F)F + [c]1cccs1, 4.370
- N-H: [NH]C(C(=O)NCc1cccs1)C(F)(F)F + [H] (hydrogen atom), 4.463
- N-H: NC(C(=O)[N]Cc1cccs1)C(F)(F)F + [H] (hydrogen atom), 4.765
- C-H: NC(C(=O)NCc1[c]ccs1)C(F)(F)F + [H] (hydrogen atom), 4.997
- C-H: NC(C(=O)NCc1c[c]cs1)C(F)(F)F + [H] (hydrogen atom), 5.003
- C-H: NC(C(=O)NCc1cc[c]s1)C(F)(F)F + [H] (hydrogen atom), 5.102
- C-F: NC([C](F)F)C(=O)NCc1cccs1 + [F] (fluorine atom), 5.452

### NC(C(=O)O)C(=O)NCC(F)(F)F

- C-C: N[CH]C(=O)O + O=[C]NCC(F)(F)F, 3.176
- C-H: N[C](C(=O)O)C(=O)NCC(F)(F)F + [H] (hydrogen atom), 3.225
- C-C: N[CH]C(=O)NCC(F)(F)F + O=[C]O, 3.560
- C-N: [NH2] (amino radical) + O=C(O)[CH]C(=O)NCC(F)(F)F, 3.601
- C-C: [CH2]NC(=O)C(N)C(=O)O + F[C](F)F, 3.988
- C-H: NC(C(=O)O)C(=O)N[CH]C(F)(F)F + [H] (hydrogen atom), 4.148
- C-N: [NH]C(=O)C(N)C(=O)O + [CH2]C(F)(F)F, 4.329
- N-H: [NH]C(C(=O)O)C(=O)NCC(F)(F)F + [H] (hydrogen atom), 4.416
- C-N: NC([C]=O)C(=O)O + [NH]CC(F)(F)F, 4.518
- N-H: NC(C(=O)O)C(=O)[N]CC(F)(F)F + [H] (hydrogen atom), 4.871
- C-O: NC([C]=O)C(=O)NCC(F)(F)F + [OH] (hydroxyl radical), 4.946
- O-H: NC(C([O])=O)C(=O)NCC(F)(F)F + [H] (hydrogen atom), 4.953
- C-F: NC(C(=O)O)C(=O)NC[C](F)F + [F] (fluorine atom), 5.546

### NC(C(=O)O)C(=O)NCCc1ccccc1

- C-C: [CH2]NC(=O)C(N)C(=O)O + [CH2]c1ccccc1 (benzyl radical), 3.142
- C-C: N[CH]C(=O)O + O=[C]NCCc1ccccc1, 3.162
- C-H: N[C](C(=O)O)C(=O)NCCc1ccccc1 + [H] (hydrogen atom), 3.275
- C-C: N[CH]C(=O)NCCc1ccccc1 + O=[C]O, 3.416
- C-N: [NH2] (amino radical) + O=C(O)[CH]C(=O)NCCc1ccccc1, 3.597
- C-H: NC(C(=O)O)C(=O)NC[CH]c1ccccc1 + [H] (hydrogen atom), 3.943
- C-H: NC(C(=O)O)C(=O)N[CH]Cc1ccccc1 + [H] (hydrogen atom), 4.103
- C-N: [NH]C(=O)C(N)C(=O)O + [CH2]Cc1ccccc1, 4.395
- N-H: [NH]C(C(=O)O)C(=O)NCCc1ccccc1 + [H] (hydrogen atom), 4.412
- C-C: [CH2]CNC(=O)C(N)C(=O)O + [c]1ccccc1 (phenyl radical), 4.527
- C-N: NC([C]=O)C(=O)O + [NH]CCc1ccccc1, 4.573
- N-H: NC(C(=O)O)C(=O)[N]CCc1ccccc1 + [H] (hydrogen atom), 4.854
- C-H: NC(C(=O)O)C(=O)NCCc1c[c]ccc1 + [H] (hydrogen atom), 4.904
- C-O: NC([C]=O)C(=O)NCCc1ccccc1 + [OH] (hydroxyl radical), 4.914
- C-H: NC(C(=O)O)C(=O)NCCc1cc[c]cc1 + [H] (hydrogen atom), 4.917
- C-H: NC(C(=O)O)C(=O)NCCc1[c]cccc1 + [H] (hydrogen atom), 4.919
- O-H: NC(C([O])=O)C(=O)NCCc1ccccc1 + [H] (hydrogen atom), 4.985

### NC(C(=O)O)C(=O)NCF

- C-C: N[CH]C(=O)O + O=[C]NCF, 3.132
- C-H: N[C](C(=O)O)C(=O)NCF + [H] (hydrogen atom), 3.211
- C-C: N[CH]C(=O)NCF + O=[C]O, 3.331
- C-N: [NH2] (amino radical) + O=C(O)[CH]C(=O)NCF, 3.588
- C-H: NC(C(=O)O)C(=O)N[CH]F + [H] (hydrogen atom), 4.296
- N-H: [NH]C(C(=O)O)C(=O)NCF + [H] (hydrogen atom), 4.413
- C-N: NC([C]=O)C(=O)O + [NH]CF, 4.425
- C-N: [NH]C(=O)C(N)C(=O)O + [CH2]F, 4.481
- C-F: [CH2]NC(=O)C(N)C(=O)O + [F] (fluorine atom), 4.683
- N-H: NC(C(=O)O)C(=O)[N]CF + [H] (hydrogen atom), 4.881
- C-O: NC([C]=O)C(=O)NCF + [OH] (hydroxyl radical), 4.934

### NC(C(=O)O)C(=O)NCO

- C-C: N[CH]C(=O)O + O=[C]NCO, 3.157
- C-H: N[C](C(=O)O)C(=O)NCO + [H] (hydrogen atom), 3.215
- C-C: N[CH]C(=O)NCO + O=[C]O, 3.493
- C-N: [NH2] (amino radical) + O=C(O)[CH]C(=O)NCO, 3.579
- C-O: [CH2]NC(=O)C(N)C(=O)O + [OH] (hydroxyl radical), 3.972
- C-H: NC(C(=O)O)C(=O)N[CH]O + [H] (hydrogen atom), 4.016
- C-N: [NH]C(=O)C(N)C(=O)O + [CH2]O, 4.354
- N-H: [NH]C(C(=O)O)C(=O)NCO + [H] (hydrogen atom), 4.458
- C-N: NC([C]=O)C(=O)O + [NH]CO, 4.515
- O-H: NC(C(=O)O)C(=O)NC[O] + [H] (hydrogen atom), 4.655
- N-H: NC(C(=O)O)C(=O)[N]CO + [H] (hydrogen atom), 4.897
- C-O: NC([C]=O)C(=O)NCO + [OH] (hydroxyl radical), 4.926

### NC(C(=O)O)C(=O)NCc1ccccc1

- C-C: N[CH]C(=O)O + O=[C]NCc1ccccc1, 3.167
- C-H: N[C](C(=O)O)C(=O)NCc1ccccc1 + [H] (hydrogen atom), 3.452
- C-H: NC(C(=O)O)C(=O)N[CH]c1ccccc1 + [H] (hydrogen atom), 3.582
- C-C: N[CH]C(=O)NCc1ccccc1 + O=[C]O, 3.610
- C-N: [NH2] (amino radical) + O=C(O)[CH]C(=O)NCc1ccccc1, 3.623
- C-N: [NH]C(=O)C(N)C(=O)O + [CH2]c1ccccc1 (benzyl radical), 3.790
- C-C: [CH2]NC(=O)C(N)C(=O)O + [c]1ccccc1 (phenyl radical), 4.174
- N-H: [NH]C(C(=O)O)C(=O)NCc1ccccc1 + [H] (hydrogen atom), 4.396
- C-N: NC([C]=O)C(=O)O + [NH]Cc1ccccc1, 4.550
- N-H: NC(C(=O)O)C(=O)[N]Cc1ccccc1 + [H] (hydrogen atom), 4.849
- C-H: NC(C(=O)O)C(=O)NCc1[c]cccc1 + [H] (hydrogen atom), 4.885
- C-H: NC(C(=O)O)C(=O)NCc1c[c]ccc1 + [H] (hydrogen atom), 4.889
- C-H: NC(C(=O)O)C(=O)NCc1cc[c]cc1 + [H] (hydrogen atom), 4.899
- C-O: NC([C]=O)C(=O)NCc1ccccc1 + [OH] (hydroxyl radical), 4.964